**Calculated bond dissociation enthalpy by substituent (isolated molecules, 298.15 K, machine-learned potential, ±0.5 kcal/mol)**

substituent: molecule, product, bond dissociation enthalpy (kcal/mol)
- formyl: CC(=O)CCCCC=O, [CH2]CCC(C)=O + [CH2]C=O, 82.9
- fluoro: CC(=O)CCCCF, [CH2]CCC(C)=O + [CH2]F, 92.4
- tert-butyl: CC(=O)CCCCC(C)(C)C, [CH2]CCC(C)=O + [CH2]C(C)(C)C, 88.9
- dimethylamino: CC(=O)CCCCN(C)C, [CH2]CCC(C)=O + [CH2]N(C)C, 81.8
- carbamoyl: CC(=O)CCCCC(N)=O, [CH2]CCC(C)=O + [CH2]C(N)=O, 88.7
- vinyl: C=CCCCCC(C)=O, [CH2]C=C + [CH2]CCC(C)=O, 74.7
- methyl: CCCCCC(C)=O, [CH2]C + [CH2]CCC(C)=O, 88.6
- methoxycarbonyl: COC(=O)CCCCC(C)=O, [CH2]C(=O)OC + [CH2]CCC(C)=O, 87.5

- hydroxymethyl: CC(=O)Nc1cccc(CO)c1, CC(=O)Nc1c[c]cc(CO)c1 + [H], 112.6
- acetoxy: CC(=O)Nc1cccc(OC(C)=O)c1, CC(=O)Nc1c[c]cc(OC(C)=O)c1 + [H], 113.0
- methylsulfinyl: CC(=O)Nc1cccc(S(C)=O)c1, CC(=O)Nc1c[c]cc(S(C)=O)c1 + [H], 112.7
- formyl: CC(=O)Nc1cccc(C=O)c1, CC(=O)Nc1c[c]cc(C=O)c1 + [H], 113.0
- chloromethyl: CC(=O)Nc1cccc(CCl)c1, CC(=O)Nc1c[c]cc(CCl)c1 + [H], 112.9
- nitro: CC(=O)Nc1cccc([N+](=O)[O-])c1, CC(=O)Nc1c[c]cc([N+](=O)[O-])c1 + [H], 113.4
- carboxy: CC(=O)Nc1cccc(C(=O)O)c1, CC(=O)Nc1c[c]cc(C(=O)O)c1 + [H], 113.0
- methylsulfonyl: CC(=O)Nc1cccc(S(C)(=O)=O)c1, CC(=O)Nc1c[c]cc(S(C)(=O)=O)c1 + [H], 113.1

- tert-butyl: CC(C)(C)c1cc(C#N)n[nH]1, CC(C)(C)c1[c]c(C#N)n[nH]1 + [H], 121.6
- mercapto: N#Cc1cc(S)[nH]n1, N#Cc1[c]c(S)[nH]n1 + [H], 122.6
- 4-cyanophenyl: N#Cc1ccc(-c2cc(C#N)n[nH]2)cc1, N#Cc1ccc(-c2[c]c(C#N)n[nH]2)cc1 + [H], 122.0
- acetyl: CC(=O)c1cc(C#N)n[nH]1, CC(=O)c1[c]c(C#N)n[nH]1 + [H], 122.0
- H: N#Cc1cc[nH]n1, N#Cc1[c]c[nH]n1 + [H], 122.2
- methylsulfonyl: CS(=O)(=O)c1cc(C#N)n[nH]1, CS(=O)(=O)c1[c]c(C#N)n[nH]1 + [H], 123.1
- bromo: N#Cc1cc(Br)[nH]n1, N#Cc1[c]c(Br)[nH]n1 + [H], 123.1
- methylthio: CSc1cc(C#N)n[nH]1, CSc1[c]c(C#N)n[nH]1 + [H], 122.0